# Geometry of O=C(Cc1ccccc1)/N=C/Oc1ccccc1, C15H13NO2, calculated (isolated molecules, Å, at the energy minimum)

31
C15H13NO2
O 0.4145 -3.7333 0.0067
C 0.2442 -2.5968 0.3826
C -0.5918 -2.2329 1.5904
C -1.6454 -1.2124 1.2447
C -2.8943 -1.6265 0.7842
C -3.8584 -0.6942 0.4145
C -3.5815 0.6654 0.5005
C -2.3375 1.0867 0.9603
C -1.3756 0.1533 1.3287
N 0.8407 -1.4690 -0.2235
C 0.9037 -1.5056 -1.4880
O 1.4558 -0.5401 -2.2274
C 1.9440 0.5789 -1.5436
C 3.3124 0.7249 -1.4133
C 3.8068 1.8678 -0.7917
C 2.9336 2.8369 -0.3123
C 1.5592 2.6675 -0.4566
C 1.0537 1.5328 -1.0781
H 0.0876 -1.8252 2.3408
H -1.0342 -3.1481 1.9759
H -3.1121 -2.6848 0.7164
H -4.8235 -1.0299 0.0622
H -4.3300 1.3913 0.2158
H -2.1173 2.1429 1.0343
H -0.4031 0.4821 1.6700
H 0.5144 -2.3065 -2.1104
H 3.9703 -0.0432 -1.7925
H 4.8739 1.9971 -0.6835
H 3.3211 3.7225 0.1699
H 0.8786 3.4210 -0.0863
H -0.0097 1.3773 -1.1909

Rotational constants (GHz): 0.634, 0.301, 0.232